**Bond strengths of CCc1cocc1C(C)(C)C (computed, gas phase, 298.15 K, machine-learned potential, ±0.5 kcal/mol)**

bond,radicals formed,bond dissociation enthalpy (kcal/mol)
C-C,[CH3] + [CH2]c1cocc1C(C)(C)C,77.7
C-C,CCc1cocc1[C](C)C + [CH3],77.8
C-H,C[CH]c1cocc1C(C)(C)C + [H],87.6
C-H,[CH2]Cc1cocc1C(C)(C)C + [H],101.8
C-H,[CH2]C(C)(C)c1cocc1CC + [H],102.2
C-C,CCc1[c]coc1 + C[C](C)C,105.3
C-C,[CH2]C + CC(C)(C)c1[c]coc1,107.1
C-H,CCc1co[c]c1C(C)(C)C + [H],118.8
C-H,CCc1[c]occ1C(C)(C)C + [H],118.9